**Isomers (calculated, gas phase, 298.15 K)**

C8H15F2NO3S (±1 kJ/mol):

isomer	ΔH relative to the lowest isomer listed (kJ/mol)
NS(=O)(=O)[C@H]1CC[C@H](CO)C[C@@H]1C(F)F	0.0
NS(=O)(=O)[C@H]1CC[C@H](CO)C[C@H]1C(F)F	8.8
NS(=O)(=O)[C@H]1CC[C@@H](CO)C[C@H]1C(F)F	5.5
NS(=O)(=O)[C@H]1CC[C@@H](CO)C[C@@H]1C(F)F	5.7

C12H14O3 (±1 kJ/mol):

isomer	ΔH relative to the lowest isomer listed (kJ/mol)
COC(=O)C/C(O)=C/c1ccc(C)cc1	0.0
COC(=O)C/C(O)=C\c1ccc(C)cc1	8.8

C17H25NO (±1.2 kJ/mol):

isomer	ΔH relative to the lowest isomer listed (kJ/mol)
CN/C(=C/[C@H]1CCCC[C@H](CO)C1)c1ccccc1	0.0
CN/C(=C\[C@H]1CCCC[C@H](CO)C1)c1ccccc1	12.8
CN/C(=C\[C@H]1CCCC[C@@H](CO)C1)c1ccccc1	8.8
CN/C(=C/[C@H]1CCCC[C@@H](CO)C1)c1ccccc1	5.1

C8H7BrN2O2 (±2 kJ/mol):

isomer	ΔH relative to the lowest isomer listed (kJ/mol)
C=Cc1cc(Br)nc(C(=O)OC)n1	180.4
NC(=O)c1ccc(Br)cc1C(N)=O	0.0
O=[N+]([O-])c1ccc(/C=N/CBr)cc1	419.1
N=C(Br)Cc1ccc([N+](=O)[O-])cc1	381.9
O=C(Cc1ccncc1)O/N=C\Br	289.2